**Computed conformers of CC(C)(C)[C@@H](C=O)/C=C\Cc1ccccc1 (isolated molecules, atoms numbered as in the SMILES, hydrogens last, ±0.004 eV)**

{"conformer": "1", "shape": "C1-C2-C5-C6 174°; C2-C5-C6-O7 -117°; C2-C5-C8-C9 124°; C8-C9-C10-C11 108°; C9-C10-C11-C12 -75°", "relative_energy_ev": 0.000}
{"conformer": "2", "shape": "C1-C2-C5-C6 50°; C2-C5-C6-O7 95°; C2-C5-C8-C9 100°; C8-C9-C10-C11 122°; C9-C10-C11-C12 131°", "relative_energy_ev": 0.024}
{"conformer": "3", "shape": "C1-C2-C5-C6 51°; C2-C5-C6-O7 96°; C2-C5-C8-C9 113°; C8-C9-C10-C11 80°; C9-C10-C11-C12 -6°", "relative_energy_ev": 0.042}
{"conformer": "4", "shape": "C1-C2-C5-C6 -70°; C2-C5-C6-O7 94°; C2-C5-C8-C9 112°; C8-C9-C10-C11 60°; C9-C10-C11-C12 -150°", "relative_energy_ev": 0.042}
{"conformer": "5", "shape": "C1-C2-C5-C6 171°; C2-C5-C6-O7 92°; C2-C5-C8-C9 111°; C8-C9-C10-C11 -135°; C9-C10-C11-C12 -94°", "relative_energy_ev": 0.045}